# Heats of reaction (computed, gas phase, 298.15 K, ±4 kJ/mol)

reaction                                                                                                        reaction enthalpy (kJ/mol)  ΔG (kJ/mol)
N#Cc1ccc(-c2cc(CN)on2)cc1 + methane (C) -> hydrogen cyanide (C#N) + Cc1ccc(-c2cc(CN)on2)cc1                     35                          30
N#Cc1ccc(-c2cc(CN)on2)cc1 + water (O) -> NCc1cc(-c2ccc(C(N)=O)cc2)no1                                           -75                         -27
N#Cc1ccc(-c2cc(CN)on2)cc1 + nitric acid (O[N+](=O)[O-]) -> N#Cc1ccc(-c2cc(CN)on2)cc1[N+](=O)[O-] + water (O)    -98                         -91
N#Cc1ccc(-c2cc(CN)on2)cc1 + methane (C) -> methylamine (CN) + Cc1cc(-c2ccc(C#N)cc2)no1                          13                          4
N#Cc1ccc(-c2cc(CN)on2)cc1 + chlorine (ClCl) -> N#Cc1ccc(-c2noc(CN)c2Cl)cc1 + hydrogen chloride (Cl)             -102                        -99
N#Cc1ccc(-c2cc(CN)on2)cc1 + chlorine (ClCl) -> N#Cc1ccc(-c2cc(C(N)Cl)on2)cc1 + hydrogen chloride (Cl)           -131                        -127
N#Cc1ccc(-c2cc(CN)on2)cc1 + nitric acid (O[N+](=O)[O-]) -> N#Cc1ccc(-c2cc(CN)on2)c([N+](=O)[O-])c1 + water (O)  -95                         -88
N#Cc1ccc(-c2cc(CN)on2)cc1 + chlorine (ClCl) -> N#Cc1ccc(-c2cc(CN)on2)cc1Cl + hydrogen chloride (Cl)             -113                        -111